Geometry and vibrations (computed, isolated molecules, Å, at the energy minimum)

C#CCC(C=C)(OC)OC, C8H12O2:

Frequencies (harmonic, cm-1): 68, 75, 88, 124, 134, 178, 204, 238, 272, 304, 324, 360, 377, 431, 492, 570, 590, 646, 654, 721, 763, 891, 955, 964, 991, 1019, 1044, 1109, 1127, 1152, 1171, 1188, 1189, 1227, 1252, 1314, 1318, 1335, 1449, 1470, 1475, 1482, 1496, 1508, 1520, 1528, 1698, 2182, 3028, 3032, 3067, 3098, 3100, 3111, 3146, 3149, 3156, 3170, 3258, 3464
Zero-point energy: 115.0 kcal/mol
Entropy at 298.15 K (vibrations below 60 cm^-1 counted as 60): 442.7 J/(mol K)
Rotational constants (GHz): 1.827, 1.095, 0.936

22
C8H12O2
H -1.306 -2.704 -1.805
C 0.528 -1.013 1.124
H -1.430 0.794 -1.878
C 1.746 1.624 0.145
H 1.153 0.812 -1.701
H -1.025 -2.693 -0.049
C 0.016 -0.747 2.321
H 1.284 -1.780 0.999
O -0.933 0.522 0.123
H -0.648 2.188 -1.086
C 2.034 2.571 0.831
H 2.292 3.402 1.439
O -0.105 -1.212 -1.187
H -0.731 0.022 2.445
H -2.122 -1.504 -0.775
C 1.381 0.484 -0.687
C -1.341 1.357 -0.948
C -1.204 -2.072 -0.928
C 0.169 -0.294 -0.147
H 0.341 -1.294 3.194
H 2.215 -0.213 -0.760
H -2.314 1.751 -0.670

C#CCC(CCC(C)=O)(OC)OC, C10H16O3:

Frequencies (harmonic, cm-1): 34, 58, 66, 90, 119, 133, 151, 170, 188, 193, 217, 255, 296, 311, 351, 361, 375, 392, 436, 440, 512, 567, 605, 644, 650, 657, 748, 777, 851, 873, 930, 966, 993, 1015, 1027, 1065, 1090, 1118, 1147, 1162, 1186, 1193, 1202, 1227, 1233, 1254, 1269, 1305, 1346, 1376, 1391, 1400, 1468, 1470, 1475, 1476, 1486, 1489, 1498, 1507, 1511, 1520, 1530, 1772, 2179, 3025, 3040, 3047, 3052, 3077, 3078, 3094, 3101, 3111, 3117, 3124, 3129, 3143, 3150, 3162, 3462
Zero-point energy: 154.0 kcal/mol
Entropy at 298.15 K (vibrations below 60 cm^-1 counted as 60): 512.5 J/(mol K)
Rotational constants (GHz): 1.129, 0.615, 0.479

29
C10H16O3
H 1.166 -3.234 -1.906
H 0.611 0.342 -2.265
H -2.216 0.736 1.894
H -0.783 -1.251 1.437
O 0.122 -1.898 -0.822
C -0.214 1.324 2.136
O 1.288 -0.099 0.098
C 0.048 -0.562 -0.405
H 2.860 -0.467 1.294
C -2.517 -0.111 -2.825
C 1.924 -0.956 1.041
C 1.003 -2.161 -1.901
H -1.955 -0.938 0.171
H -1.581 1.549 0.477
C -1.055 -0.553 0.647
H 1.331 -1.073 1.946
O 0.178 0.658 3.070
H -0.226 1.418 -1.181
C -1.479 0.127 -2.261
H 1.958 -1.651 -1.770
C 0.360 2.678 1.824
H 0.559 -1.866 -2.854
H -0.438 3.422 1.787
H -3.429 -0.321 -3.326
H 0.824 2.644 0.837
H 2.127 -1.934 0.606
H 1.098 2.956 2.570
C -1.339 0.820 1.249
C -0.225 0.401 -1.569